## Tautomeric equilibria (calculated, isolated molecules, 298.15 K, ±0.5 kcal/mol)

tautomer A: tautomer B; ΔH (A to B) (kcal/mol); ΔG (A to B) (kcal/mol)
- OCCN=C(S)Nc1ccccc1: OCCNC(=S)Nc1ccccc1; -11.8; -12.0
- OCCNC(S)=Nc1ccccc1: OCCNC(=S)Nc1ccccc1; -7.7; -7.2
- C=CCOC(O)C(=N)OC: C=CCOC(=O)C(N)OC; -10.7; -10.8
- C=CCOC(O)=C(N)OC: C=CCOC(=O)C(N)OC; -25.1; -24.7
- O=S(=O)(C=[N+]([O-])O)NCC1CC1: O=[N+]([O-])CS(=O)(=O)NCC1CC1; -12.0; -12.3
- OC(=C[SiH3])N=C[SiH3]: O=C(C[SiH3])N=C[SiH3]; -12.0; -11.4
- OC(=CBr)c1cccc(Br)c1: O=C(CBr)c1cccc(Br)c1; -7.1; -7.0